Electron affinities of radicals (calculated, gas phase, 298.15 K, ±0.02 eV)

{"radical": "[NH]CC1CCC1N", "anion": "[NH-]CC1CCC1N", "electron_affinity_ev": 1.055}
{"radical": "[NH]C1CCC1CN", "anion": "[NH-]C1CCC1CN", "electron_affinity_ev": 1.163}
{"radical": "[CH2]S(=O)CC(=O)OC(C)C", "anion": "[CH2-]S(=O)CC(=O)OC(C)C", "electron_affinity_ev": 2.034}
{"radical": "O=C[C]([SiH3])C=CC1CO1", "anion": "O=C[C-]([SiH3])C=CC1CO1", "electron_affinity_ev": 2.487}
{"radical": "CC(C)OC(=O)[CH]S(C)=O", "anion": "CC(C)OC(=O)[CH-]S(C)=O", "electron_affinity_ev": 2.595}
{"radical": "NC(=O)[C]1CC(Cl)OC1=O", "anion": "NC(=O)[C-]1CC(Cl)OC1=O", "electron_affinity_ev": 3.058}
{"radical": "[O]B(O)CCc1ccc(Cl)cc1", "anion": "[O-]B(O)CCc1ccc(Cl)cc1", "electron_affinity_ev": 3.389}
{"radical": "[NH]C(=O)C1CC(Cl)OC1=O", "anion": "[NH-]C(=O)C1CC(Cl)OC1=O", "electron_affinity_ev": 3.548}
{"radical": "[O]C(=O)c1ccc(F)cc1", "anion": "O=C([O-])c1ccc(F)cc1", "electron_affinity_ev": 3.742}